Bond dissociation enthalpies, calculated (gas phase, 298.15 K, ±0.02 eV)

**C#CC=Cc1cccc(CCl)c1**

| bond | radicals formed | bond dissociation enthalpy (eV) |
| --- | --- | --- |
| C-C | [C]#C + [CH]=Cc1cccc(CCl)c1 | 6.054 |
| C-C | [CH]=CC#C + ClCc1c[c]ccc1 | 5.169 |
| C-C | C#CC=Cc1c[c]ccc1 + [CH2]Cl | 4.364 |
| C-Cl | C#CC=Cc1cccc([CH2])c1 + chlorine atom, [Cl] | 3.095 |
| C-H | [C]#CC=Cc1cccc(CCl)c1 + hydrogen atom, [H] | 5.567 |
| C-H | C#C[C]=Cc1cccc(CCl)c1 + hydrogen atom, [H] | 4.369 |
| C-H | C#CC=[C]c1cccc(CCl)c1 + hydrogen atom, [H] | 4.614 |
| C-H | C#CC=Cc1[c]ccc(CCl)c1 + hydrogen atom, [H] | 4.869 |
| C-H | C#CC=Cc1c[c]cc(CCl)c1 + hydrogen atom, [H] | 4.897 |
| C-H | C#CC=Cc1cc[c]c(CCl)c1 + hydrogen atom, [H] | 4.922 |
| C-H | C#CC=Cc1cccc([CH]Cl)c1 + hydrogen atom, [H] | 3.739 |
| C-H | C#CC=Cc1[c]c(CCl)ccc1 + hydrogen atom, [H] | 4.869 |

**C#CCC=Cc1cccc(Br)c1**

| bond | radicals formed | bond dissociation enthalpy (eV) |
| --- | --- | --- |
| C-C | [C]#C + [CH2]C=Cc1cccc(Br)c1 | 4.586 |
| C-C | C#C[CH2] + [CH]=Cc1cccc(Br)c1 | 3.898 |
| C-C | [CH]=CCC#C + Brc1c[c]ccc1 | 5.101 |
| C-Br | C#CCC=Cc1c[c]ccc1 + bromine atom, [Br] | 3.562 |
| C-H | [C]#CCC=Cc1cccc(Br)c1 + hydrogen atom, [H] | 5.786 |
| C-H | C#C[CH]C=Cc1cccc(Br)c1 + hydrogen atom, [H] | 3.269 |
| C-H | C#CC[C]=Cc1cccc(Br)c1 + hydrogen atom, [H] | 4.743 |
| C-H | C#CCC=[C]c1cccc(Br)c1 + hydrogen atom, [H] | 4.550 |
| C-H | C#CCC=Cc1[c]ccc(Br)c1 + hydrogen atom, [H] | 4.883 |
| C-H | C#CCC=Cc1c[c]cc(Br)c1 + hydrogen atom, [H] | 4.889 |
| C-H | C#CCC=Cc1cc[c]c(Br)c1 + hydrogen atom, [H] | 4.960 |
| C-H | C#CCC=Cc1[c]c(Br)ccc1 + hydrogen atom, [H] | 4.905 |

**C#CCC=Cc1cccc(C(N)=O)c1**

| bond | radicals formed | bond dissociation enthalpy (eV) |
| --- | --- | --- |
| C-C | [C]#C + [CH2]C=Cc1cccc(C(N)=O)c1 | 4.589 |
| C-C | C#C[CH2] + [CH]=Cc1cccc(C(N)=O)c1 | 3.897 |
| C-C | [CH]=CCC#C + NC(=O)c1c[c]ccc1 | 5.113 |
| C-C | C#CCC=Cc1c[c]ccc1 + N[C]=O | 4.364 |
| C-N | C#CCC=Cc1cccc([C]=O)c1 + amino radical, [NH2] | 4.253 |
| C-H | [C]#CCC=Cc1cccc(C(N)=O)c1 + hydrogen atom, [H] | 5.783 |
| C-H | C#C[CH]C=Cc1cccc(C(N)=O)c1 + hydrogen atom, [H] | 3.270 |
| C-H | C#CC[C]=Cc1cccc(C(N)=O)c1 + hydrogen atom, [H] | 4.757 |
| C-H | C#CCC=[C]c1cccc(C(N)=O)c1 + hydrogen atom, [H] | 4.559 |
| C-H | C#CCC=Cc1[c]ccc(C(N)=O)c1 + hydrogen atom, [H] | 4.871 |
| C-H | C#CCC=Cc1c[c]cc(C(N)=O)c1 + hydrogen atom, [H] | 4.894 |
| C-H | C#CCC=Cc1cc[c]c(C(N)=O)c1 + hydrogen atom, [H] | 4.820 |
| N-H | C#CCC=Cc1cccc(C([NH])=O)c1 + hydrogen atom, [H] | 4.823 |
| C-H | C#CCC=Cc1[c]c(C(N)=O)ccc1 + hydrogen atom, [H] | 4.778 |

**C#CCC=Cc1cccc(C2CC2)c1**

| bond | radicals formed | bond dissociation enthalpy (eV) |
| --- | --- | --- |
| C-C | [C]#C + [CH2]C=Cc1cccc(C2CC2)c1 | 4.615 |
| C-C | C#C[CH2] + [CH]=Cc1cccc(C2CC2)c1 | 3.885 |
| C-C | [CH]=CCC#C + [c]1cccc(C2CC2)c1 | 5.084 |
| C-C | C#CCC=Cc1c[c]ccc1 + [CH]1CC1 | 4.876 |
| C-H | [C]#CCC=Cc1cccc(C2CC2)c1 + hydrogen atom, [H] | 5.781 |
| C-H | C#C[CH]C=Cc1cccc(C2CC2)c1 + hydrogen atom, [H] | 3.255 |
| C-H | C#CC[C]=Cc1cccc(C2CC2)c1 + hydrogen atom, [H] | 4.740 |
| C-H | C#CCC=[C]c1cccc(C2CC2)c1 + hydrogen atom, [H] | 4.535 |
| C-H | C#CCC=Cc1[c]ccc(C2CC2)c1 + hydrogen atom, [H] | 4.868 |
| C-H | C#CCC=Cc1c[c]cc(C2CC2)c1 + hydrogen atom, [H] | 4.871 |
| C-H | C#CCC=Cc1cc[c]c(C2CC2)c1 + hydrogen atom, [H] | 4.874 |
| C-H | C#CCC=Cc1cccc([C]2CC2)c1 + hydrogen atom, [H] | 4.231 |
| C-H | C#CCC=Cc1cccc(C2[CH]C2)c1 + hydrogen atom, [H] | 4.716 |
| C-H | C#CCC=Cc1[c]c(C2CC2)ccc1 + hydrogen atom, [H] | 4.905 |

**C#CCC=Cc1cccc(C=C)c1**

| bond | radicals formed | bond dissociation enthalpy (eV) |
| --- | --- | --- |
| C-C | [C]#C + [CH2]C=Cc1cccc(C=C)c1 | 4.577 |
| C-C | C#C[CH2] + [CH]=Cc1cccc(C=C)c1 | 3.888 |
| C-C | [CH]=CCC#C + C=Cc1c[c]ccc1 | 5.089 |
| C-C | C#CCC=Cc1c[c]ccc1 + vinyl radical, [CH]=C | 5.019 |
| C-H | [C]#CCC=Cc1cccc(C=C)c1 + hydrogen atom, [H] | 5.784 |
| C-H | C#C[CH]C=Cc1cccc(C=C)c1 + hydrogen atom, [H] | 3.259 |
| C-H | C#CC[C]=Cc1cccc(C=C)c1 + hydrogen atom, [H] | 4.739 |
| C-H | C#CCC=[C]c1cccc(C=C)c1 + hydrogen atom, [H] | 4.535 |
| C-H | C#CCC=Cc1[c]ccc(C=C)c1 + hydrogen atom, [H] | 4.864 |
| C-H | C#CCC=Cc1c[c]cc(C=C)c1 + hydrogen atom, [H] | 4.878 |
| C-H | C#CCC=Cc1cc[c]c(C=C)c1 + hydrogen atom, [H] | 4.880 |
| C-H | C#CCC=Cc1cccc([C]=C)c1 + hydrogen atom, [H] | 4.474 |
| C-H | [CH]=Cc1cccc(C=CCC#C)c1 + hydrogen atom, [H] | 4.810 |
| C-H | C#CCC=Cc1[c]c(C=C)ccc1 + hydrogen atom, [H] | 4.880 |

**C#CCC=Cc1cccc(CN)c1**

| bond | radicals formed | bond dissociation enthalpy (eV) |
| --- | --- | --- |
| C-C | [C]#C + [CH2]C=Cc1cccc(CN)c1 | 4.579 |
| C-C | C#C[CH2] + [CH]=Cc1cccc(CN)c1 | 3.930 |
| C-C | [CH]=CCC#C + NCc1c[c]ccc1 | 5.091 |
| C-C | C#CCC=Cc1c[c]ccc1 + [CH2]N | 4.125 |
| C-N | C#CCC=Cc1cccc([CH2])c1 + amino radical, [NH2] | 3.196 |
| C-H | [C]#CCC=Cc1cccc(CN)c1 + hydrogen atom, [H] | 5.782 |
| C-H | C#C[CH]C=Cc1cccc(CN)c1 + hydrogen atom, [H] | 3.256 |
| C-H | C#CC[C]=Cc1cccc(CN)c1 + hydrogen atom, [H] | 4.745 |
| C-H | C#CCC=[C]c1cccc(CN)c1 + hydrogen atom, [H] | 4.541 |
| C-H | C#CCC=Cc1[c]ccc(CN)c1 + hydrogen atom, [H] | 4.866 |
| C-H | C#CCC=Cc1c[c]cc(CN)c1 + hydrogen atom, [H] | 4.878 |
| C-H | C#CCC=Cc1cc[c]c(CN)c1 + hydrogen atom, [H] | 4.891 |
| C-H | C#CCC=Cc1cccc([CH]N)c1 + hydrogen atom, [H] | 3.489 |
| N-H | C#CCC=Cc1cccc(C[NH])c1 + hydrogen atom, [H] | 4.358 |
| C-H | C#CCC=Cc1[c]c(CN)ccc1 + hydrogen atom, [H] | 4.885 |

**C#CCC=Cc1cccc(N(C)C)c1**

| bond | radicals formed | bond dissociation enthalpy (eV) |
| --- | --- | --- |
| C-C | [C]#C + [CH2]C=Cc1cccc(N(C)C)c1 | 4.590 |
| C-C | C#C[CH2] + [CH]=Cc1cccc(N(C)C)c1 | 3.881 |
| C-C | [CH]=CCC#C + CN(C)c1c[c]ccc1 | 5.075 |
| C-N | C#CCC=Cc1c[c]ccc1 + C[N]C | 4.091 |
| C-N | C#CCC=Cc1cccc([N]C)c1 + methyl radical, [CH3] | 3.025 |
| C-H | [C]#CCC=Cc1cccc(N(C)C)c1 + hydrogen atom, [H] | 5.778 |
| C-H | C#C[CH]C=Cc1cccc(N(C)C)c1 + hydrogen atom, [H] | 3.257 |
| C-H | C#CC[C]=Cc1cccc(N(C)C)c1 + hydrogen atom, [H] | 4.737 |
| C-H | C#CCC=[C]c1cccc(N(C)C)c1 + hydrogen atom, [H] | 4.541 |
| C-H | C#CCC=Cc1[c]ccc(N(C)C)c1 + hydrogen atom, [H] | 4.900 |
| C-H | C#CCC=Cc1c[c]cc(N(C)C)c1 + hydrogen atom, [H] | 4.860 |
| C-H | C#CCC=Cc1cc[c]c(N(C)C)c1 + hydrogen atom, [H] | 4.836 |
| C-H | C#CCC=Cc1cccc(N([CH2])C)c1 + hydrogen atom, [H] | 3.927 |
| C-H | C#CCC=Cc1[c]c(N(C)C)ccc1 + hydrogen atom, [H] | 4.798 |

**C#CCc1cccc(C=CC(F)(F)F)c1**

| bond | radicals formed | bond dissociation enthalpy (eV) |
| --- | --- | --- |
| C-C | [C]#C + [CH2]c1cccc(C=CC(F)(F)F)c1 | 4.875 |
| C-C | C#C[CH2] + FC(F)(F)C=Cc1c[c]ccc1 | 3.973 |
| C-C | C#CCc1c[c]ccc1 + [CH]=CC(F)(F)F | 5.148 |
| C-C | [CH]=Cc1cccc(CC#C)c1 + F[C](F)F | 4.803 |
| C-F | C#CCc1cccc(C=C[C](F)F)c1 + fluorine atom, [F] | 4.829 |
| C-H | [C]#CCc1cccc(C=CC(F)(F)F)c1 + hydrogen atom, [H] | 5.795 |
| C-H | C#C[CH]c1cccc(C=CC(F)(F)F)c1 + hydrogen atom, [H] | 3.460 |
| C-H | C#CCc1[c]ccc(C=CC(F)(F)F)c1 + hydrogen atom, [H] | 4.899 |
| C-H | C#CCc1c[c]cc(C=CC(F)(F)F)c1 + hydrogen atom, [H] | 4.900 |
| C-H | C#CCc1cc[c]c(C=CC(F)(F)F)c1 + hydrogen atom, [H] | 4.892 |
| C-H | C#CCc1cccc([C]=CC(F)(F)F)c1 + hydrogen atom, [H] | 4.571 |
| C-H | C#CCc1cccc(C=[C]C(F)(F)F)c1 + hydrogen atom, [H] | 4.929 |
| C-H | C#CCc1[c]c(C=CC(F)(F)F)ccc1 + hydrogen atom, [H] | 4.902 |